## Proton affinities (calculated, isolated molecules, 298.15 K, from a machine-learned potential, ±2 kJ/mol)

### COCC=CC=CN

ion formed: atom, proton affinity (kJ/mol)
- COCC=CC=C[NH3+]: N, 919

### COc1ccc(C=CC=CC2CCC2)cc1

- C[OH+]c1ccc(C=CC=CC2CCC2)cc1: O, 798

### COc1ccc(C=CC=CP(C)C)cc1

- COc1ccc(C=CC=C[PH+](C)C)cc1: P, 988
- C[OH+]c1ccc(C=CC=CP(C)C)cc1: O, 793

### COc1ccc(C=CC=CS(C)(=O)=O)cc1

- COc1ccc(C=CC=CS(C)(=O)=[OH+])cc1: O, 865
- C[OH+]c1ccc(C=CC=CS(C)(=O)=O)cc1: O, 774

### CP(C)C=CC=CO

- C[PH+](C)C=CC=CO: P, 980

### CP(C)C=CC=CS

- C[PH+](C)C=CC=CS: P, 971
- CP(C)C=CC=C[SH2+]: S, 797